Conformers, calculated (gas phase, atoms numbered as in the SMILES, hydrogens last, ±0.4 kJ/mol):

F[C@H]1CC[C@@H](Cl)C[C@@H]1C1CC1

| conformer | shape | energy above the lowest (kJ/mol) |
| --- | --- | --- |
| 1 | C7-C8-C9-C10 81°; F1 on C2 equatorial; Cl6 on C5 axial; C9 on C8 equatorial | 0.00 |
| 2 | C7-C8-C9-C10 152°; F1 on C2 axial; Cl6 on C5 equatorial; C9 on C8 axial | 1.09 |
| 3 | C7-C8-C9-C10 -43°; F1 on C2 equatorial; Cl6 on C5 axial; C9 on C8 equatorial | 5.65 |
| 4 | C7-C8-C9-C10 -72°; F1 on C2 equatorial; Cl6 on C5 axial; C9 on C8 equatorial | 9.36 |
| 5 | C7-C8-C9-C10 -130°; F1 on C2 axial; Cl6 on C5 equatorial; C9 on C8 axial | 16.18 |

CN(C)CC(=S)OCc1ccncc1

| conformer | shape | energy above the lowest (kJ/mol) |
| --- | --- | --- |
| 1 | C1-N2-C4-C5 -71°; N2-C4-C5-S6 115°; C4-C5-O7-C8 174°; C5-O7-C8-C9 -77°; O7-C8-C9-C10 -33° | 0.00 |
| 2 | C1-N2-C4-C5 -66°; N2-C4-C5-S6 -94°; C4-C5-O7-C8 -175°; C5-O7-C8-C9 177°; O7-C8-C9-C10 167° | 1.75 |
| 3 | C1-N2-C4-C5 -67°; N2-C4-C5-S6 -95°; C4-C5-O7-C8 -175°; C5-O7-C8-C9 86°; O7-C8-C9-C10 -112° | 2.36 |
| 4 | C1-N2-C4-C5 -67°; N2-C4-C5-S6 -97°; C4-C5-O7-C8 -176°; C5-O7-C8-C9 178°; O7-C8-C9-C10 22° | 2.41 |
| 5 | C1-N2-C4-C5 67°; N2-C4-C5-S6 -129°; C4-C5-O7-C8 180°; C5-O7-C8-C9 -179°; O7-C8-C9-C10 -152° | 4.54 |

C1CC[C@]23C[C@H]2NCN[C@H]3NC1

| conformer | shape | energy above the lowest (kJ/mol) |
| --- | --- | --- |
| 1 | differs in other angles | 0.00 |
| 2 | differs in other angles | 12.38 |
| 3 | differs in other angles | 13.82 |
| 4 | differs in other angles | 23.10 |
| 5 | differs in other angles | 33.37 |

C1CC[C@]23C[C@H]2NCN[C@@H]3NC1

| conformer | shape | energy above the lowest (kJ/mol) |
| --- | --- | --- |
| 1 | differs in other angles | 0.00 |
| 2 | differs in other angles | 4.08 |
| 3 | differs in other angles | 8.08 |
| 4 | differs in other angles | 8.73 |
| 5 | differs in other angles | 13.93 |

Cc1ccc(CSSCC(F)(F)F)cc1

| conformer | shape | energy above the lowest (kJ/mol) |
| --- | --- | --- |
| 1 | C4-C5-C6-S7 73°; C5-C6-S7-S8 61°; C6-S7-S8-C9 -89°; S7-S8-C9-C10 -86°; S8-C9-C10-F11 -179° | 0.00 |
| 2 | C4-C5-C6-S7 76°; C5-C6-S7-S8 60°; C6-S7-S8-C9 -89°; S7-S8-C9-C10 173°; S8-C9-C10-F11 -62° | 3.10 |
| 3 | C4-C5-C6-S7 -101°; C5-C6-S7-S8 54°; C6-S7-S8-C9 93°; S7-S8-C9-C10 -93°; S8-C9-C10-F11 -57° | 4.39 |
| 4 | C4-C5-C6-S7 78°; C5-C6-S7-S8 54°; C6-S7-S8-C9 93°; S7-S8-C9-C10 -93°; S8-C9-C10-F11 -57° | 4.42 |
| 5 | C4-C5-C6-S7 -89°; C5-C6-S7-S8 178°; C6-S7-S8-C9 -97°; S7-S8-C9-C10 87°; S8-C9-C10-F11 176° | 6.60 |

C[Si](C)(C)[C@H]1C[C@H](C#N)[C@@H]2S[C@H](/N=N/c3cocn3)C[C@]21N

| conformer | shape | energy above the lowest (kJ/mol) |
| --- | --- | --- |
| 1 | C1-Si2-C5-C6 57°; S11-C12-N13-N14 108°; N13-N14-C15-C16 179°; C20-C21-N22-H42 -50°; hydrogen bond N22-H···N13 2.23 Å | 0.00 |
| 2 | C1-Si2-C5-C6 -61°; S11-C12-N13-N14 110°; N13-N14-C15-C16 4°; C20-C21-N22-H42 -176°; hydrogen bond N22-H···N13 2.27 Å | 1.11 |
| 3 | C1-Si2-C5-C6 171°; S11-C12-N13-N14 109°; N13-N14-C15-C16 17°; C20-C21-N22-H42 71° | 5.15 |